Effects of one substituent, computed (isolated molecules, 298.15 K, machine-learned potential, ±0.6 kcal/mol):

**Bond dissociation enthalpy**

| substituent | molecule | product | bond dissociation enthalpy (kcal/mol) |
| --- | --- | --- | --- |
| carboxy | CCCC(=O)c1cccc(C(=O)O)c1 | CC[CH]C(=O)c1cccc(C(=O)O)c1 + [H] | 91.8 |
| chloro | CCCC(=O)c1cccc(Cl)c1 | CC[CH]C(=O)c1cccc(Cl)c1 + [H] | 91.9 |
| carbamoyl | CCCC(=O)c1cccc(C(N)=O)c1 | CC[CH]C(=O)c1cccc(C(N)=O)c1 + [H] | 92.0 |
| isopropyl | CCCC(=O)c1cccc(C(C)C)c1 | CC[CH]C(=O)c1cccc(C(C)C)c1 + [H] | 92.1 |
| ethyl | CCCC(=O)c1cccc(CC)c1 | CC[CH]C(=O)c1cccc(CC)c1 + [H] | 92.1 |

**Deprotonation enthalpy**

| substituent | molecule | product | deprotonation enthalpy (kcal/mol) |
| --- | --- | --- | --- |
| formyl | C=CCC(=O)CC=O | C=CCC(=O)[CH-]C=O | 333.9 |
| 2-furyl | C=CCC(=O)Cc1ccco1 | C=CCC(=O)[CH-]c1ccco1 | 350.3 |
| dimethylamino | C=CCC(=O)CN(C)C | C=CCC(=O)[CH-]N(C)C | 361.4 |
| isopropyl | C=CCC(=O)CC(C)C | C=CCC(=O)[CH-]C(C)C | 362.1 |
| H | C=CCC(C)=O | C=CCC([CH2-])=O | 365.0 |

**Hydration of the carbonyl group with O**

| substituent | molecule | product | reaction enthalpy (kcal/mol) |
| --- | --- | --- | --- |
| carboxy | O=C(O)CC(=O)Cc1ccccc1 | O=C(O)CC(O)(O)Cc1ccccc1 | -9.6 |
| acetoxy | CC(=O)OCC(=O)Cc1ccccc1 | CC(=O)OCC(O)(O)Cc1ccccc1 | -8.8 |
| bromo | O=C(CBr)Cc1ccccc1 | OC(O)(CBr)Cc1ccccc1 | -8.5 |
| methylthio | CSCC(=O)Cc1ccccc1 | CSCC(O)(O)Cc1ccccc1 | -8.2 |
| H | CC(=O)Cc1ccccc1 | CC(O)(O)Cc1ccccc1 | -7.0 |